## Geometry and vibrations, calculated (isolated molecules, Å, at the energy minimum)

### CCC(=O)/C=C/CS(C)(=O)=O, C7H12O3S

Frequencies (harmonic, cm-1): 33, 49, 54, 82, 142, 154, 197, 214, 229, 263, 276, 304, 337, 409, 464, 502, 521, 565, 632, 698, 761, 776, 812, 864, 920, 971, 983, 1012, 1015, 1087, 1096, 1101, 1155, 1181, 1228, 1262, 1290, 1312, 1328, 1353, 1383, 1396, 1424, 1448, 1462, 1464, 1469, 1502, 1508, 1693, 1739, 3035, 3058, 3059, 3063, 3072, 3128, 3136, 3140, 3165, 3169, 3177, 3187
Zero-point energy: 5.053 eV
Entropy at 298.15 K (vibrations below 60 cm^-1 counted as 60): 474.0 J/(mol K)
Rotational constants (GHz): 2.295, 0.382, 0.365

23
CCC(=O)/C=C/CS(C)(=O)=O C7H12O3S
H -1.20 -4.28 0.84
S 0.29 2.28 -2.00
H 2.51 1.92 -2.52
C 1.96 1.86 -1.59
O 0.45 -1.36 2.70
C -0.78 -2.17 0.82
H -1.58 2.51 -0.71
O -0.21 1.28 -2.90
H -1.15 0.01 -0.65
H 0.32 -3.84 1.63
C -0.09 0.30 1.15
H -0.13 2.79 0.26
H 2.34 2.59 -0.87
C -0.71 -3.54 1.47
H -1.20 -3.53 2.44
C -0.59 2.12 -0.46
C -0.10 -1.10 1.65
H 0.42 0.99 1.81
H 1.98 0.85 -1.19
H -0.32 -2.18 -0.17
C -0.64 0.71 0.01
O 0.26 3.67 -2.37
H -1.82 -1.87 0.65

### C#CC[C@@H](C=C)OC/C=C\[C@@H]1CO1, C11H14O2

Frequencies (harmonic, cm-1): 21, 32, 54, 65, 112, 115, 133, 181, 222, 266, 290, 321, 338, 349, 391, 429, 501, 560, 596, 628, 643, 655, 684, 785, 820, 847, 851, 936, 949, 953, 971, 996, 1009, 1016, 1031, 1040, 1074, 1096, 1115, 1147, 1160, 1167, 1190, 1216, 1268, 1284, 1301, 1313, 1322, 1359, 1372, 1388, 1408, 1446, 1470, 1482, 1516, 1527, 1690, 1709, 2176, 3007, 3057, 3059, 3107, 3108, 3111, 3152, 3153, 3163, 3168, 3176, 3205, 3246, 3463
Zero-point energy: 6.086 eV
Entropy at 298.15 K (vibrations below 60 cm^-1 counted as 60): 496.2 J/(mol K)
Rotational constants (GHz): 0.987, 0.475, 0.414

27
C#CC[C@@H](C=C)OC/C=C\[C@@H]1CO1 C11H14O2
O -1.31 -3.42 -1.33
H -0.47 0.37 0.40
C -2.00 3.56 0.06
C -2.09 -2.23 -1.27
C -0.74 -2.26 -0.71
H -2.94 -2.28 -0.60
C 1.58 -1.01 0.89
C 0.83 1.30 -1.00
C -1.06 3.00 0.57
H 0.03 1.64 -1.66
H 0.05 -1.80 -1.30
C -0.55 -2.34 0.75
H -2.26 -1.75 -2.23
O 1.44 0.39 1.16
H 2.88 0.90 -0.81
C 0.07 2.29 1.17
C 0.45 -1.80 1.45
H 1.70 -1.17 -0.19
C 2.08 1.21 -1.46
H 0.43 -1.91 2.53
H 2.51 -1.29 1.37
H -1.33 -2.90 1.27
H -2.82 4.06 -0.38
H -0.17 2.02 2.20
C 0.42 1.01 0.41
H 0.95 2.93 1.19
H 2.32 1.46 -2.48

### CC(=O)c1cncc(B(O)O)c1P(C)C, C9H13BNO3P

Frequencies (harmonic, cm-1): 44, 47, 80, 102, 128, 138, 145, 152, 168, 196, 199, 227, 254, 262, 277, 309, 338, 378, 419, 458, 524, 538, 548, 566, 590, 615, 635, 681, 694, 726, 745, 775, 828, 838, 884, 924, 931, 967, 984, 986, 1013, 1036, 1044, 1096, 1114, 1191, 1231, 1240, 1308, 1312, 1322, 1377, 1392, 1412, 1440, 1462, 1466, 1473, 1477, 1487, 1489, 1500, 1570, 1604, 1738, 3038, 3039, 3048, 3114, 3120, 3125, 3141, 3142, 3157, 3165, 3180, 3839, 3885
Zero-point energy: 5.894 eV
Entropy at 298.15 K (vibrations below 60 cm^-1 counted as 60): 533.4 J/(mol K)
Rotational constants (GHz): 0.760, 0.467, 0.327

28
CC(=O)c1cncc(B(O)O)c1P(C)C C9H13BNO3P
B -2.43 -0.77 0.42
H -1.04 -2.65 1.08
H 0.64 3.46 -0.73
C -0.16 -2.24 1.56
H 0.41 -3.07 1.98
C -1.35 0.35 0.21
H -0.46 -1.61 2.40
P 1.00 -1.33 0.46
H -3.33 -2.30 -0.35
C 0.75 1.34 -0.37
C 3.05 2.50 -0.58
O -2.59 -1.72 -0.54
N -1.21 2.74 -0.24
H -3.13 -0.08 2.10
C 0.09 2.57 -0.46
H 2.92 2.96 0.40
O 2.67 0.23 -1.15
H -2.96 1.79 0.22
O -3.31 -0.76 1.46
H -0.22 -2.42 -1.38
C 0.03 0.19 0.01
H 1.21 -3.33 -0.86
H 2.77 3.25 -1.33
C -1.89 1.64 0.07
H 4.09 2.23 -0.73
C 2.20 1.27 -0.73
C 0.82 -2.34 -1.07
H 1.42 -1.89 -1.86

### O=C(Cc1cccs1)[C@@H](O)c1ccncc1, C12H11NO2S

Frequencies (harmonic, cm-1): 16, 31, 56, 66, 78, 79, 195, 206, 255, 294, 327, 369, 385, 420, 451, 484, 496, 570, 577, 612, 622, 674, 692, 702, 715, 758, 763, 818, 846, 859, 870, 889, 891, 919, 950, 983, 1004, 1008, 1060, 1090, 1093, 1100, 1116, 1151, 1186, 1210, 1229, 1243, 1250, 1273, 1296, 1317, 1339, 1383, 1397, 1427, 1446, 1462, 1481, 1530, 1580, 1615, 1645, 1764, 3022, 3052, 3112, 3170, 3176, 3194, 3200, 3207, 3226, 3256, 3695
Zero-point energy: 5.637 eV
Entropy at 298.15 K (vibrations below 60 cm^-1 counted as 60): 502.9 J/(mol K)
Rotational constants (GHz): 0.781, 0.346, 0.271

27
O=C(Cc1cccs1)[C@@H](O)c1ccncc1 C12H11NO2S
H 2.92 1.26 1.13
H 0.74 0.29 -2.85
H 3.12 -1.47 0.17
H 0.20 1.13 -1.39
C -0.63 1.75 2.37
C 1.89 1.38 1.45
H -2.25 0.72 -0.84
C -2.59 -2.43 -1.89
C 0.40 0.15 -1.82
C -0.34 0.58 1.68
C 0.95 0.38 1.20
S -0.94 -2.27 -2.33
C -2.08 -0.26 -1.26
H -3.11 -3.35 -2.08
H -1.63 1.92 2.75
H -4.09 -1.17 -1.00
C 1.33 -0.85 0.42
O 2.62 -0.70 -1.57
H -1.10 -0.17 1.52
C 1.54 -0.48 -1.05
C -3.07 -1.28 -1.34
H 2.21 3.30 2.36
C 1.50 2.51 2.15
N 0.26 2.71 2.60
C -0.87 -0.65 -1.76
O 2.51 -1.43 0.92
H 0.50 -1.57 0.47

### N[C@@H](C(=O)NCC=O)c1ccco1, C8H10N2O3

Frequencies (harmonic, cm-1): 27, 54, 60, 78, 121, 143, 204, 224, 246, 287, 303, 363, 384, 516, 523, 602, 610, 666, 692, 730, 746, 770, 812, 841, 887, 897, 910, 918, 958, 982, 1019, 1095, 1096, 1122, 1163, 1181, 1218, 1219, 1249, 1258, 1267, 1357, 1366, 1389, 1413, 1428, 1485, 1550, 1566, 1628, 1652, 1741, 1786, 2967, 2970, 3026, 3052, 3262, 3283, 3296, 3506, 3587, 3608
Zero-point energy: 4.920 eV
Entropy at 298.15 K (vibrations below 60 cm^-1 counted as 60): 469.6 J/(mol K)
Rotational constants (GHz): 1.006, 0.660, 0.428

23
N[C@@H](C(=O)NCC=O)c1ccco1 C8H10N2O3
H 0.43 -0.39 3.14
O 1.20 -1.38 0.13
H -1.34 -1.79 0.00
C -1.14 -0.92 0.64
H -2.85 -0.36 1.53
N -0.47 0.64 -1.13
H -0.87 2.66 -1.50
C 2.31 -0.94 2.01
H 3.12 -0.83 2.71
H 0.42 0.16 -1.15
C -0.66 1.73 -2.04
H 0.51 2.75 -3.61
N -2.00 -0.83 1.80
O 1.56 1.25 -2.77
H -1.52 1.57 -2.70
H 3.26 -1.62 0.09
C 2.43 -1.34 0.72
C 0.29 -0.99 1.07
O -2.51 0.87 -0.20
C -1.43 0.29 -0.26
H -2.23 -1.75 2.14
C 0.92 -0.72 2.24
C 0.57 1.93 -2.87

### NS(=O)(=O)C(=O)[C@@H]1CC[C@@H](F)[C@@H](NC(=O)c2ncno2)C1, C10H13FN4O5S

Frequencies (harmonic, cm-1): 25, 28, 31, 48, 66, 71, 80, 115, 151, 158, 186, 193, 211, 226, 244, 245, 303, 318, 322, 370, 378, 425, 446, 453, 491, 504, 543, 543, 554, 584, 624, 637, 660, 677, 708, 741, 807, 817, 849, 874, 904, 920, 922, 924, 937, 975, 987, 1015, 1029, 1054, 1079, 1085, 1110, 1128, 1145, 1169, 1182, 1209, 1222, 1228, 1254, 1270, 1286, 1294, 1320, 1344, 1346, 1364, 1376, 1392, 1402, 1412, 1414, 1423, 1491, 1492, 1502, 1512, 1562, 1598, 1605, 1772, 1776, 3047, 3049, 3054, 3058, 3064, 3073, 3102, 3110, 3132, 3277, 3539, 3592, 3653
Zero-point energy: 6.936 eV
Entropy at 298.15 K (vibrations below 60 cm^-1 counted as 60): 608.1 J/(mol K)
Rotational constants (GHz): 0.505, 0.146, 0.130

34
NS(=O)(=O)C(=O)[C@@H]1CC[C@@H](F)[C@@H](NC(=O)c2ncno2)C1 C10H13FN4O5S
H -0.76 1.04 -2.06
O 1.57 0.84 3.60
H 0.19 -0.71 1.63
H 3.14 3.67 2.70
N 3.00 2.80 3.21
F -3.12 0.36 -1.23
H -0.34 -4.41 -4.53
O -0.05 -4.69 -1.40
N 0.05 -5.25 -2.67
C 0.71 0.94 0.30
C -0.65 -2.56 -0.38
H 1.13 0.29 -0.47
H 0.74 2.68 -0.99
C 1.91 1.44 1.07
H -0.34 2.82 0.40
S 1.65 2.02 2.80
N -1.02 -1.30 -0.73
H -1.29 -1.17 -1.69
C -0.29 0.14 1.15
O -0.49 -2.96 0.75
N -0.63 -3.11 -2.82
C -2.11 0.83 -0.41
C 0.02 2.13 -0.37
H 3.82 2.21 3.22
H -0.70 0.77 1.94
C -1.14 1.65 -1.23
O 3.02 1.53 0.62
H -1.67 2.49 -1.67
H -2.57 1.45 0.36
C -0.44 -3.43 -1.58
O 0.59 2.98 2.75
C -0.31 -4.28 -3.46
C -1.45 -0.35 0.28
H -2.18 -0.85 0.93